## Reaction enthalpies from bond strengths, calculated (isolated molecules, 298.15 K, bond dissociation enthalpies in kcal/mol, ±0.5 kcal/mol)

CC(=O)OC(C#N)CC(F)F + Cl -> CC(=O)OC(C#N)CC(F)(F)Cl + [H][H]; broken C-H in CC(=O)OC(C#N)CC(F)F 102.1, Cl-H in Cl 103.0; formed C-Cl in CC(=O)OC(C#N)CC(F)(F)Cl 85.1, H-H in [H][H] 104.1; ΔH 205.1 - 189.2 = 15.9 kcal/mol

CC(=O)OC(C)C1CO1 + [H][H] -> C + CC(=O)OCC1CO1; broken C-C in CC(=O)OC(C)C1CO1 88.4, H-H in [H][H] 104.1; formed C-H in C 104.7, C-H in CC(=O)OCC1CO1 95.9; ΔH 192.5 - 200.6 = -8.1 kcal/mol

CC(=O)OC(C)CC#N + Br -> CC(=O)OC(Br)CC#N + C; broken C-C in CC(=O)OC(C)CC#N 92.2, Br-H in Br 87.2; formed C-Br in CC(=O)OC(Br)CC#N 68.7, C-H in C 104.7; ΔH 179.4 - 173.4 = 6.0 kcal/mol

CC(=O)OC(C)CCF + CCl -> C + CC(=O)OC(CCl)CCF; broken H-C in CC(=O)OC(C)CCF 103.0, C-Cl in CCl 83.6; formed H-C in C 104.7, C-Cl in CC(=O)OC(CCl)CCF 85.2; ΔH 186.6 - 189.9 = -3.3 kcal/mol

CC(=O)OC(C)CCO + OO -> O + CC(=O)OC(C)CC(O)O; broken H-C in CC(=O)OC(C)CCO 95.9, O-O in OO 50.1; formed H-O in O 118.6, C-O in CC(=O)OC(C)CC(O)O 99.0; ΔH 146.0 - 217.6 = -71.6 kcal/mol